Conformers (computed, gas phase, atoms numbered as in the SMILES, hydrogens last, from a machine-learned potential, ±0.4 kJ/mol):

**CC(=O)c1cccc(C(=O)CC=O)c1**

conformer: shape, energy above the lowest (kJ/mol)
1: C1-C2-C4-C5 178°; C7-C8-C9-O10 -7°; C8-C9-C11-C12 79°; C9-C11-C12-O13 -112°, 0.0
2: C1-C2-C4-C5 178°; C7-C8-C9-O10 -170°; C8-C9-C11-C12 -83°; C9-C11-C12-O13 115°, 1.1
3: C1-C2-C4-C5 2°; C7-C8-C9-O10 1°; C8-C9-C11-C12 -178°; C9-C11-C12-O13 -126°, 3.2
4: C1-C2-C4-C5 179°; C7-C8-C9-O10 -180°; C8-C9-C11-C12 -179°; C9-C11-C12-O13 -129°, 3.4

**COc1ccc(C(=N)CSC)cc1**

1: C1-O2-C3-C4 -180°; C5-C6-C7-N8 10°; C6-C7-C9-S10 170°; C7-C9-S10-C11 -73°, 0.0
2: C1-O2-C3-C4 -1°; C5-C6-C7-N8 -11°; C6-C7-C9-S10 -169°; C7-C9-S10-C11 73°, 0.3
3: C1-O2-C3-C4 -1°; C5-C6-C7-N8 -175°; C6-C7-C9-S10 -77°; C7-C9-S10-C11 -62°, 3.0
4: C1-O2-C3-C4 179°; C5-C6-C7-N8 32°; C6-C7-C9-S10 71°; C7-C9-S10-C11 70°, 5.3
5: C1-O2-C3-C4 -179°; C5-C6-C7-N8 144°; C6-C7-C9-S10 -73°; C7-C9-S10-C11 -71°, 5.8

**C=CC[C@H]1O[C@H]1C#N**

1: C1-C2-C3-C4 -112°; C2-C3-C4-O5 -156°, 0.0
2: C1-C2-C3-C4 112°; C2-C3-C4-O5 -162°, 0.4
3: C1-C2-C3-C4 120°; C2-C3-C4-O5 77°, 0.8
4: C1-C2-C3-C4 -10°; C2-C3-C4-O5 79°, 2.4
5: C1-C2-C3-C4 -115°; C2-C3-C4-O5 80°, 2.9